**Isomers (calculated, gas phase, 298.15 K, machine-learned potential, ±3 kJ/mol)**

C7H10N2OS2:

isomer	ΔH relative to the lowest isomer listed (kJ/mol)
CSc1csc(N(N)C(C)=O)c1	99
N[C@H](C(=O)NCS)c1cccs1	0
COCNC(=S)Nc1cccs1	77
N[C@H](S)C(=O)NCc1cccs1	1
c1nc(C[C@H]2CCSCS2)no1	120

C7H11N5O3S:

isomer	ΔH relative to the lowest isomer listed (kJ/mol)
CS(=O)(=O)CC(=O)c1cnc(N)c(NN)n1	81
NNc1cc(S(N)(=O)=O)cc(C(N)=O)c1N	0
CC(=O)N[C@]1(Oc2nnn[nH]2)COC[C@@H]1S	139
Cc1nnnc2c1O[C@](N)(S(C)(=O)=O)[C@H]2N	203
Cc1cnnc(S(N)(=O)=O)c1NC/C=N\O	281